# Computed enthalpies of homolysis (isolated molecules, 298.15 K, some bonds left out, ±0.02 eV)

## NCC1COC(C=O)C1

bond,radicals formed,enthalpy of homolysis (eV)
N-H,[NH]CC1COC(C=O)C1 + [H],4.330
C-H,NCC1[CH]C(C=O)OC1 + [H],4.264
C-H,NC[C]1COC(C=O)C1 + [H],4.215
C-H,NCC1[CH]OC(C=O)C1 + [H],4.087
C-H,N[CH]C1COC(C=O)C1 + [H],3.990
C-H,NCC1COC([C]=O)C1 + [H],3.864
C-N,[NH2] + [CH2]C1COC(C=O)C1,3.709
C-C,[CH2]N + O=CC1C[CH]CO1,3.516
C-H,NCC1CO[C](C=O)C1 + [H],3.385
C-C,NCC1C[CH]OC1 + [CH]=O,3.373

## NCC1COC(CN)C1

bond,radicals formed,enthalpy of homolysis (eV)
N-H,[NH]CC1CC(CN)CO1 + [H],4.354
N-H,[NH]CC1COC(CN)C1 + [H],4.316
C-H,NCC1[CH]C(CN)OC1 + [H],4.270
C-H,NC[C]1COC(CN)C1 + [H],4.195
C-H,NC[C]1CC(CN)CO1 + [H],4.057
C-H,NCC1[CH]OC(CN)C1 + [H],4.042
C-H,N[CH]C1CC(CN)CO1 + [H],3.996
C-H,N[CH]C1COC(CN)C1 + [H],3.986
C-N,[CH2]C1CC(CN)CO1 + [NH2],3.800
C-N,[NH2] + [CH2]C1COC(CN)C1,3.696
C-C,[CH2]N + NCC1C[CH]CO1,3.487
C-C,NCC1C[CH]OC1 + [CH2]N,3.436

## NCC1COC(N)C1

bond,radicals formed,enthalpy of homolysis (eV)
N-H,[NH]C1CC(CN)CO1 + [H],4.474
N-H,[NH]CC1COC(N)C1 + [H],4.318
C-H,NCC1[CH]C(N)OC1 + [H],4.313
C-H,NC[C]1COC(N)C1 + [H],4.234
C-H,NCC1CO[C](N)C1 + [H],4.104
C-H,NCC1[CH]OC(N)C1 + [H],4.101
C-H,N[CH]C1COC(N)C1 + [H],4.036
C-N,NCC1C[CH]OC1 + [NH2],3.840
C-N,[NH2] + [CH2]C1COC(N)C1,3.744
C-C,[CH2]N + NC1C[CH]CO1,3.525

## NCC1COC(O)C1

bond,radicals formed,enthalpy of homolysis (eV)
O-H,NCC1COC([O])C1 + [H],4.578
C-H,NCC1[CH]C(O)OC1 + [H],4.333
N-H,[NH]CC1COC(O)C1 + [H],4.329
C-O,NCC1C[CH]OC1 + [OH],4.284
C-H,NC[C]1COC(O)C1 + [H],4.206
C-H,NCC1CO[C](O)C1 + [H],4.155
C-H,NCC1[CH]OC(O)C1 + [H],4.122
C-H,N[CH]C1COC(O)C1 + [H],3.970
C-N,[NH2] + [CH2]C1COC(O)C1,3.711
C-C,[CH2]N + OC1C[CH]CO1,3.500

## NCC1COC(S)C1

bond,radicals formed,enthalpy of homolysis (eV)
N-H,[NH]CC1COC(S)C1 + [H],4.320
C-H,NCC1[CH]C(S)OC1 + [H],4.236
C-H,NC[C]1COC(S)C1 + [H],4.210
C-H,NCC1[CH]OC(S)C1 + [H],4.105
C-H,NCC1CO[C](S)C1 + [H],4.031
C-H,N[CH]C1COC(S)C1 + [H],4.002
S-H,NCC1COC([S])C1 + [H],3.807
C-N,[NH2] + [CH2]C1COC(S)C1,3.726
C-C,[CH2]N + SC1C[CH]CO1,3.504
C-S,NCC1C[CH]OC1 + [SH],3.110

## O=C(O)C1CC(O)CO1

bond,radicals formed,enthalpy of homolysis (eV)
C-O,O=[C]C1CC(O)CO1 + [OH],4.761
O-H,[O]C1COC(C(=O)O)C1 + [H],4.638
C-H,O=C(O)C1[CH]C(O)CO1 + [H],4.369
C-H,O=C(O)C1C[C](O)CO1 + [H],4.234
C-O,O=C(O)C1C[CH]CO1 + [OH],4.138
C-H,O=C(O)C1CC(O)[CH]O1 + [H],4.089
C-C,O=[C]O + OC1C[CH]OC1,3.763
C-H,O=C(O)[C]1CC(O)CO1 + [H],3.718